Bond lengths and angles (computed, gas phase, atoms numbered as in the SMILES, hydrogens last)

**O=C(O)C(C(=O)O)C(F)F**

bond	length (Å)
O1=C2	1.200
C2-O3	1.337
C2-C4	1.517
C4-C5	1.515
C5=O6	1.198
C5-O7	1.343
C4-C8	1.517
C8-F9	1.351
C8-F10	1.358

angle	value (degrees)
O1-C2-O3	124.5
O1-C2-C4	123.4
O3-C2-C4	112.1
C2-C4-C5	108.8
C2-C4-C8	109.3
C5-C4-C8	110.1
C4-C5-O6	125.2
C4-C5-O7	110.5
O6-C5-O7	124.3
C4-C8-F9	109.1
C4-C8-F10	108.7
F9-C8-F10	107.3

**O=C(O)C(OC(F)(F)F)C(=O)O**

bond	length (Å)
O1=C2	1.204
C2-O3	1.321
C2-C4	1.525
C4-O5	1.417
O5-C6	1.358
C6-F7	1.312
C6-F8	1.323
C6-F9	1.338
C4-C10	1.544
C10=O11	1.192
C10-O12	1.330

angle	value (degrees)
O1-C2-O3	122.8
O1-C2-C4	120.3
O3-C2-C4	116.8
C2-C4-O5	109.5
C2-C4-C10	112.6
O5-C4-C10	110.2
C4-O5-C6	115.6
O5-C6-F7	107.7
O5-C6-F8	112.4
O5-C6-F9	110.9
F7-C6-F8	109.9
F7-C6-F9	108.8
F8-C6-F9	107.2
C4-C10-O11	121.3

**O=C(O)C([SiH3])C(=O)O**

bond	length (Å)
O1=C2	1.214
C2-O3	1.337
C2-C4	1.490
C4-Si5	1.912
C4-C6	1.522
C6=O7	1.200
C6-O8	1.332

angle	value (degrees)
O1-C2-O3	122.2
O1-C2-C4	125.4
O3-C2-C4	112.5
C2-C4-Si5	109.5
C2-C4-C6	116.4
Si5-C4-C6	107.3
C4-C6-O7	120.4
C4-C6-O8	117.3
O7-C6-O8	122.2

**O=C(O)CC(C(=O)O)C(=O)O**

bond	length (Å)
O1=C2	1.204
C2-O3	1.344
C2-C4	1.501
C4-C5	1.517
C5-C6	1.517
C6=O7	1.202
C6-O8	1.337
C5-C9	1.518
C9=O10	1.200
C9-O11	1.343

angle	value (degrees)
O1-C2-O3	123.1
O1-C2-C4	125.2
O3-C2-C4	111.7
C2-C4-C5	111.0
C4-C5-C6	110.7
C4-C5-C9	110.1
C6-C5-C9	110.8
C5-C6-O7	123.7
C5-C6-O8	112.4
O7-C6-O8	124.0
C5-C9-O10	124.6
C5-C9-O11	112.0
O10-C9-O11	123.4

**C#CCC1=CC(=O)C=CC1=O**

bond	length (Å)
C1#C2	1.204
C2-C3	1.458
C3-C4	1.504
C4=C5	1.342
C5-C6	1.476
C6=O7	1.219
C6-C8	1.479
C8=C9	1.339
C9-C10	1.477
C10=O11	1.219
C10-C4	1.488

angle	value (degrees)
C1-C2-C3	179.0
C2-C3-C4	113.8
C3-C4-C5	124.8
C3-C4-C10	115.3
C5-C4-C10	119.9
C4-C5-C6	121.8
C5-C6-O7	121.2
C5-C6-C8	118.0
O7-C6-C8	120.9
C6-C8-C9	120.8
C8-C9-C10	121.2
C9-C10-O11	120.9
C9-C10-C4	118.3
O11-C10-C4	120.8